# Computed proton affinities of NS(=O)(=O)c1ccc(OC(F)(F)F)cn1 (gas phase, 298.15 K, ±3 kJ/mol)

{"ion_formed": "NS(=O)(=O)c1ccc(OC(F)(F)F)c[nH+]1", "atom": "N", "proton_affinity_kj_per_mol": 884.3}
{"ion_formed": "NS(=O)(=[OH+])c1ccc(OC(F)(F)F)cn1", "atom": "O", "proton_affinity_kj_per_mol": 816.3}
{"ion_formed": "NS(=O)(=O)c1ccc([OH+]C(F)(F)F)cn1", "atom": "O", "proton_affinity_kj_per_mol": 642.2}